# Bonds broken and formed (computed, isolated molecules, 298.15 K, bond dissociation enthalpies in kJ/mol, ±2 kJ/mol)

NCc1ccccc1CO + C -> Cc1ccccc1CN + CO; broken C-C in NCc1ccccc1CO 428, C-H in C 438; formed C-C in Cc1ccccc1CN 430, C-H in CO 402; ΔH 866 - 832 = 34 kJ/mol